Computed bonds broken and formed (isolated molecules, 298.15 K, bond dissociation enthalpies in kcal/mol, ±0.5 kcal/mol):

CSc1nc(C)co1 + O (water) → CO (methanol) + Cc1coc(S)n1: ΔH 15.2 kcal/mol
  broken: C-S in CSc1nc(C)co1 67.8, O-H in O (water) 118.6
  formed: C-O in CO (methanol) 91.8, S-H in Cc1coc(S)n1 79.4

CCN1CCC(OC(C)=O)CC1=O + OO (hydrogen peroxide) → CO (methanol) + CC(=O)OC1CCN(CO)C(=O)C1: ΔH -51.3 kcal/mol
  broken: C-C in CCN1CCC(OC(C)=O)CC1=O 83.4, O-O in OO (hydrogen peroxide) 50.1
  formed: C-O in CO (methanol) 91.8, C-O in CC(=O)OC1CCN(CO)C(=O)C1 93.0